Enthalpies of isomers (computed, gas phase, 298.15 K):

C13H16N2O4S2 (±0.3 kcal/mol):

{"isomer": "O=S(=O)([C@H]1CCOC1)[C@@H]1CC[C@H](C#Cc2ncno2)CS1", "delta_h_relative_to_the_lowest_isomer_listed_kcal_per_mol": 0.0}
{"isomer": "O=S(=O)([C@H]1CCOC1)[C@H]1CC[C@@H](C#Cc2ncno2)CS1", "delta_h_relative_to_the_lowest_isomer_listed_kcal_per_mol": 0.8}
{"isomer": "O=S(=O)([C@H]1CCOC1)[C@H]1CC[C@H](C#Cc2ncno2)CS1", "delta_h_relative_to_the_lowest_isomer_listed_kcal_per_mol": 2.5}
{"isomer": "O=S(=O)([C@H]1CCOC1)[C@@H]1CC[C@@H](C#Cc2ncno2)CS1", "delta_h_relative_to_the_lowest_isomer_listed_kcal_per_mol": 2.7}

C13H22N2O2 (±0.7 kcal/mol):

{"isomer": "O=C(N[C@H]1CCCO1)[C@@H]1CC[C@@H]2CCCN[C@H]21", "delta_h_relative_to_the_lowest_isomer_listed_kcal_per_mol": 0.0}
{"isomer": "O=C([C@H]1CCCCN1)[C@@]12CCN[C@@H]1COCC2", "delta_h_relative_to_the_lowest_isomer_listed_kcal_per_mol": 22.1}
{"isomer": "O=C(N[C@H]1CCNO1)[C@H]1CC[C@@H]2CCC[C@H]2C1", "delta_h_relative_to_the_lowest_isomer_listed_kcal_per_mol": 26.9}
{"isomer": "CN[C@]1(C=O)C[C@H](/C(C)=N/O)C[C@@H]2CCC[C@@H]21", "delta_h_relative_to_the_lowest_isomer_listed_kcal_per_mol": 44.4}
{"isomer": "COc1cnn(COC2CCCCCCC2)c1", "delta_h_relative_to_the_lowest_isomer_listed_kcal_per_mol": 48.2}

C9H19N (±0.2 kcal/mol):

{"isomer": "CC(C)[C@H]1CCC[C@@H](N)C1", "delta_h_relative_to_the_lowest_isomer_listed_kcal_per_mol": 0.0}
{"isomer": "CC(C)[C@H]1CCC[C@H](N)C1", "delta_h_relative_to_the_lowest_isomer_listed_kcal_per_mol": 1.7}